Computed bond strengths (gas phase, 298.15 K, ±0.02 eV)

OCc1ccncc1-c1ccccc1:

bond: radicals formed | bond dissociation enthalpy (eV)
C-C: OCc1[c]cncc1 + [c]1ccccc1 | 5.077
C-H: OCc1ccncc1-c1cc[c]cc1 + [H] | 4.905
C-H: OCc1[c]cncc1-c1ccccc1 + [H] | 4.902
C-H: OCc1ccncc1-c1c[c]ccc1 + [H] | 4.878
C-H: OCc1ccncc1-c1[c]cccc1 + [H] | 4.860
C-H: OCc1ccn[c]c1-c1ccccc1 + [H] | 4.664
C-H: OCc1c[c]ncc1-c1ccccc1 + [H] | 4.660
O-H: [O]Cc1ccncc1-c1ccccc1 + [H] | 4.561
C-C: [CH2]O + [c]1ccncc1-c1ccccc1 | 4.229
C-H: O[CH]c1ccncc1-c1ccccc1 + [H] | 3.546
C-O: [OH] + [CH2]c1ccncc1-c1ccccc1 | 3.531

N#CC(=CC=O)C1CC1:

C-C: [C]#N + O=CC=[C]C1CC1 | 5.447
C-H: N#CC(=[C]C=O)C1CC1 + [H] | 4.857
C-H: N#CC(=CC=O)C1[CH]C1 + [H] | 4.725
C-C: N#C[C]=CC=O + [CH]1CC1 | 4.649
C-C: [CH]=C(C#N)C1CC1 + [CH]=O | 4.172
C-H: N#CC(=CC=O)[C]1CC1 + [H] | 4.025
C-H: N#CC(=C[C]=O)C1CC1 + [H] | 3.586

CCC1CCCC(OC)N1:

C-H: CCC1CC[CH]C(OC)N1 + [H] | 4.400
C-H: [CH2]CC1CCCC(OC)N1 + [H] | 4.359
C-H: CCC1[CH]CCC(OC)N1 + [H] | 4.354
C-H: CCC1C[CH]CC(OC)N1 + [H] | 4.313
C-H: C[CH]C1CCCC(OC)N1 + [H] | 4.292
N-H: CCC1CCCC(OC)[N]1 + [H] | 4.141
C-H: [CH2]OC1CCCC(CC)N1 + [H] | 4.137
C-H: CCC1CCC[C](OC)N1 + [H] | 4.094
C-H: CC[C]1CCCC(OC)N1 + [H] | 4.002
C-C: [CH3] + [CH2]C1CCCC(OC)N1 | 3.896
C-C: [CH2]C + COC1CCC[CH]N1 | 3.686
C-O: CCC1CCC[CH]N1 + C[O] | 3.672
C-O: CCC1CCCC([O])N1 + [CH3] | 3.650